**Computed effects of one substituent (isolated molecules, 298.15 K, ±2 kJ/mol)**

**Bond dissociation enthalpy**

substituent: molecule; product; bond dissociation enthalpy (kJ/mol)
silyl: CC(C[SiH3])OC(=O)Cc1cccs1; CC(C[SiH3])O[C]=O + [CH2]c1cccs1; 325
fluoro: CC(CF)OC(=O)Cc1cccs1; CC(CF)O[C]=O + [CH2]c1cccs1; 326
2-hydroxyethyl: CC(CCCO)OC(=O)Cc1cccs1; CC(CCCO)O[C]=O + [CH2]c1cccs1; 325
ethynyl: C#CCC(C)OC(=O)Cc1cccs1; C#CCC(C)O[C]=O + [CH2]c1cccs1; 324
hydroxymethyl: CC(CCO)OC(=O)Cc1cccs1; CC(CCO)O[C]=O + [CH2]c1cccs1; 327
H: CC(C)OC(=O)Cc1cccs1; CC(C)O[C]=O + [CH2]c1cccs1; 322

**Hydrogenation of the C=C bond with [H][H]**

substituent: molecule; product; reaction enthalpy (kJ/mol)
dimethylphosphino: CP(C)C1C=CCC1; CP(C)C1CCCC1; -110
4-(trifluoromethyl)phenyl: FC(F)(F)c1ccc(C2C=CCC2)cc1; FC(F)(F)c1ccc(C2CCCC2)cc1; -110
2-hydroxyethyl: OCCC1C=CCC1; OCCC1CCCC1; -112
propynyl: CC#CC1C=CCC1; CC#CC1CCCC1; -114
methylsulfonyl: CS(=O)(=O)C1C=CCC1; CS(=O)(=O)C1CCCC1; -113
nitro: O=[N+]([O-])C1C=CCC1; O=[N+]([O-])C1CCCC1; -114
methoxycarbonyl: COC(=O)C1C=CCC1; COC(=O)C1CCCC1; -113
2-oxopropyl: CC(=O)CC1C=CCC1; CC(=O)CC1CCCC1; -111
carboxymethyl: O=C(O)CC1C=CCC1; O=C(O)CC1CCCC1; -112
methoxy: COC1C=CCC1; COC1CCCC1; -112
bromo: BrC1C=CCC1; BrC1CCCC1; -111
H: C1=CCCC1; C1CCCC1; -110
4-cyanophenyl: N#Cc1ccc(C2C=CCC2)cc1; N#Cc1ccc(C2CCCC2)cc1; -110
4-aminophenyl: Nc1ccc(C2C=CCC2)cc1; Nc1ccc(C2CCCC2)cc1; -109
4-nitrophenyl: O=[N+]([O-])c1ccc(C2C=CCC2)cc1; O=[N+]([O-])c1ccc(C2CCCC2)cc1; -110
amino: NC1C=CCC1; NC1CCCC1; -113
cyclobutyl: C1=CC(C2CCC2)CC1; C1CCC(C2CCC2)C1; -110
benzyl: C1=CC(Cc2ccccc2)CC1; c1ccc(CC2CCCC2)cc1; -111
4-chlorophenyl: Clc1ccc(C2C=CCC2)cc1; Clc1ccc(C2CCCC2)cc1; -109
cyclopropyl: C1=CC(C2CC2)CC1; C1CCC(C2CC2)C1; -110
hydroxy: OC1C=CCC1; OC1CCCC1; -113
carboxy: O=C(O)C1C=CCC1; O=C(O)C1CCCC1; -113
trimethylsilyl: C[Si](C)(C)C1C=CCC1; C[Si](C)(C)C1CCCC1; -106
propargyl: C#CCC1C=CCC1; C#CCC1CCCC1; -111
difluoromethyl: FC(F)C1C=CCC1; FC(F)C1CCCC1; -111
4-fluorophenyl: Fc1ccc(C2C=CCC2)cc1; Fc1ccc(C2CCCC2)cc1; -109
aminomethyl: NCC1C=CCC1; NCC1CCCC1; -109
acetoxy: CC(=O)OC1C=CCC1; CC(=O)OC1CCCC1; -113
formyl: O=CC1C=CCC1; O=CC1CCCC1; -116
4-methoxyphenyl: COc1ccc(C2C=CCC2)cc1; COc1ccc(C2CCCC2)cc1; -109
isopropyl: CC(C)C1C=CCC1; CC(C)C1CCCC1; -111
methyl: CC1C=CCC1; CC1CCCC1; -112
4-methylphenyl: Cc1ccc(C2C=CCC2)cc1; Cc1ccc(C2CCCC2)cc1; -109
acetyl: CC(=O)C1C=CCC1; CC(=O)C1CCCC1; -113
cyanomethyl: N#CCC1C=CCC1; N#CCC1CCCC1; -113
2-furyl: C1=CC(c2ccco2)CC1; c1coc(C2CCCC2)c1; -112
trifluoromethoxy: FC(F)(F)OC1C=CCC1; FC(F)(F)OC1CCCC1; -114
methylthio: CSC1C=CCC1; CSC1CCCC1; -108
silyl: [SiH3]C1C=CCC1; [SiH3]C1CCCC1; -109
ethyl: CCC1C=CCC1; CCC1CCCC1; -110